Isomers, calculated (gas phase, 298.15 K, from a machine-learned potential, ±1.3 kJ/mol):

C12H12ClF3N2O2

isomer	relative enthalpy (kJ/mol)
O/N=C/c1cc(Cl)cc2c1CC[C@@H](N(O)C(F)(F)F)C2	0.0
O/N=C\c1cc(Cl)cc2c1CC[C@@H](N(O)C(F)(F)F)C2	8.9

C5H7F2N

isomer	relative enthalpy (kJ/mol)
C=C[C@@H]1N[C@H]1C(F)F	0.0
C=C[C@@H]1N[C@@H]1C(F)F	0.1

C18H22N2O3S

isomer	relative enthalpy (kJ/mol)
CO[C@@]12CC[C@H](C#C[C@@H]3CCSC3)[C@@]1([N+](=O)[O-])Cc1[nH]ccc1C2	0.0
CO[C@@]12CC[C@@H](C#C[C@@H]3CCSC3)[C@]1([N+](=O)[O-])Cc1[nH]ccc1C2	2.7
CO[C@@]12CC[C@@H](C#C[C@@H]3CCSC3)[C@@]1([N+](=O)[O-])Cc1[nH]ccc1C2	4.7
CO[C@@]12CC[C@@H](C#C[C@H]3CCSC3)[C@@]1([N+](=O)[O-])Cc1[nH]ccc1C2	10.0